## Heats of reaction (calculated, gas phase, 298.15 K, machine-learned potential, ±0.03 eV)

reaction: type, reaction enthalpy (eV), ΔG (eV), log10 K
O=C(O)CCCCC(=O)O + C -> CC(=O)O + CCCCC(=O)O: exchange of groups with methane, 0.077, -0.060, 1.0
O=C(O)CCCCC(=O)O + C -> CCC(=O)O + CCCC(=O)O: exchange of groups with methane, 0.075, -0.051, 0.9
O=C(O)CCCCC(=O)O + ClCl -> O=C(O)CCCC(Cl)C(=O)O + Cl: chlorination of a saturated carbon, -1.145, -1.102, 18.6
O=C(O)CCCCC(=O)O + ClCl -> O=C(O)CCC(Cl)CC(=O)O + Cl: chlorination of a saturated carbon, -1.358, -1.310, 22.1
O=C(O)CCCCC(=O)O -> CCCCC(=O)O + O=C=O: loss of carbon dioxide, -0.317, -0.801, 13.5
O=C(O)CCCCC(=O)O + CN -> CNC(=O)CCCCC(=O)O + O: condensation of the acid with methylamine, -0.324, -0.255, 4.3
O=C(O)CCCCC(=O)O + CO -> COC(=O)CCCCC(=O)O + O: esterification with methanol, -0.245, -0.208, 3.5